Reaction thermochemistry, computed (isolated molecules, 298.15 K, ±3 kJ/mol)

reaction: type, ΔH (kJ/mol), Gibbs energy of reaction (kJ/mol)
- FC(F)(F)C[SiH2]C(F)(F)F + chlorine (ClCl) ⇌ FC(F)(F)[SiH2]C(Cl)C(F)(F)F + hydrogen chloride (Cl): chlorination of a saturated carbon, -85, -82
- FC(F)(F)C[SiH2]C(F)(F)F + methane (C) ⇌ CC(F)(F)F + C[SiH2]C(F)(F)F: exchange of groups with methane, -11, -18
- CS(=O)(=O)C1CC(Br)OC1=O + chlorine (ClCl) ⇌ CS(=O)(=O)C1(Cl)CC(Br)OC1=O + hydrogen chloride (Cl): chlorination of a saturated carbon, -96, -93
- CS(=O)(=O)C1CC(Br)OC1=O + ammonia (N) ⇌ CS(=O)(=O)C1CC(N)OC1=O + hydrogen bromide (Br): exchange of bromine for amino, -26, -21
- COc1ccc(C=O)nn1 + nitric acid (O[N+](=O)[O-]) ⇌ COc1cc([N+](=O)[O-])c(C=O)nn1 + water (O): nitration of the aromatic ring with nitric acid, -78, -73
- COc1ccc(C=O)nn1 + chlorine (ClCl) ⇌ COc1cc(Cl)c(C=O)nn1 + hydrogen chloride (Cl): chlorination of the aromatic ring, -101, -99